# Deprotonation enthalpies, computed (gas phase, 298.15 K, ±1.9 kJ/mol)

## CC(C)(S)CC(=O)O

| ion formed | atom | deprotonation enthalpy (kJ/mol) |
| --- | --- | --- |
| CC(C)([S-])CC(=O)O | S | 1388.6 |
| CC(C)(S)[CH-]C(=O)O | C | 1501.8 |

## CC(C)(S)CCN

| ion formed | atom | deprotonation enthalpy (kJ/mol) |
| --- | --- | --- |
| CC(C)([S-])CCN | S | 1453.4 |